Relaxed molecules, computed positions (Å). Atoms in no particular order

atom	x (Å)	y (Å)	z (Å)
O1	1.904	-0.450	0.065
H2	2.565	-0.874	-0.490
C3	-2.416	-1.599	0.983
O4	-1.641	-0.754	0.294
C5	1.519	0.967	-1.864
C6	0.909	0.098	-0.783
H7	2.083	1.788	-1.434
H8	0.316	-0.695	-1.244
H9	-1.362	0.704	1.748
Cl10	2.655	0.001	-2.850
F11	-3.130	-2.303	0.123
C12	0.018	0.934	0.127
F13	-3.257	-0.966	1.808
H14	1.565	1.380	1.170
O15	0.786	1.859	0.866
H16	0.753	1.344	-2.535
F17	-1.708	-2.447	1.735
H18	-0.102	-0.560	1.676
C19	-0.773	0.068	1.091
H20	-0.681	1.508	-0.483

Bonds of each atom but hydrogen, with their lengths:
O1: H2 0.962, C6 1.418
C3: O4 1.338, F11 1.321, F13 1.337, F17 1.336
O4: C3 1.338, C19 1.437
C5: C6 1.515, H7 1.085, Cl10 1.788, H16 1.086
C6: O1 1.418, C5 1.515, H8 1.092, C12 1.523
Cl10: C5 1.788
F11: C3 1.321
C12: C6 1.523, O15 1.411, C19 1.518, H20 1.091
F13: C3 1.337
O15: C12 1.411, H14 0.964
F17: C3 1.336
C19: O4 1.437, H9 1.088, C12 1.518, H18 1.089

SMILES: O[C@H](CCl)[C@H](O)COC(F)(F)F

Atoms in the order of the SMILES: O1, C6, C5, Cl10, C12, O15, C19, O4, C3, F13, F11, F17


atom	x (Å)	y (Å)	z (Å)
S1	-2.069	2.919	0.532
H2	1.431	2.352	-0.082
H3	1.762	-1.820	-1.946
H4	2.159	-3.485	1.679
C5	1.392	-3.259	0.944
C6	0.199	4.098	0.519
H7	-2.885	-0.026	-0.096
C8	-1.856	-0.270	-0.294
H9	0.960	-4.194	0.571
H10	-1.598	5.251	1.053
H11	-1.844	-2.456	-0.833
C12	0.027	-1.355	-0.816
C13	1.143	-2.267	-1.171
C14	-0.683	1.988	0.110
O15	2.021	-2.543	-0.097
C16	-1.313	-1.533	-0.679
H17	0.960	4.856	0.608
C18	-0.800	0.589	-0.223
C19	0.456	2.752	0.147
H20	0.709	-3.195	-1.560
O21	0.354	-0.059	-0.540
H22	0.600	-2.672	1.415
C23	-1.125	4.331	0.757

Bonds of each atom but hydrogen, with their lengths:
S1: C14 1.722, C23 1.713
C5: H4 1.086, H9 1.095, O15 1.411, H22 1.093
C6: H17 1.078, C19 1.420, C23 1.365
C8: H7 1.076, C16 1.428, C18 1.363
C12: C13 1.484, C16 1.359, O21 1.365
C13: H3 1.088, C12 1.484, O15 1.414, H20 1.096
C14: S1 1.722, C18 1.443, C19 1.372
O15: C5 1.411, C13 1.414
C16: C8 1.428, H11 1.076, C12 1.359
C18: C8 1.363, C14 1.443, O21 1.361
C19: H2 1.078, C6 1.420, C14 1.372
O21: C12 1.365, C18 1.361
C23: S1 1.713, C6 1.365, H10 1.076

Aromatic bonds: S1:C14, S1:C23, C6:C19, C6:C23, C8:C16, C8:C18, C12:C16, C12:O21, C14:C19, C18:O21

SMILES: COCc1ccc(-c2cccs2)o1

Atoms in the order of the SMILES: C5, O15, C13, C12, C16, C8, C18, C14, C19, C6, C23, S1, O21


atom	x (Å)	y (Å)	z (Å)
H1	2.223	-2.052	1.031
H2	-0.639	-3.085	1.830
H3	-1.585	2.187	-2.148
H4	0.431	-0.603	3.209
Cl5	0.291	2.920	-3.353
H6	-2.049	-2.199	1.257
C7	0.093	1.117	-1.306
O8	1.507	2.267	0.260
H9	1.778	-1.922	-0.667
C10	-1.018	-2.462	1.018
C11	0.065	0.030	2.398
H12	1.020	0.662	-1.656
H13	-0.929	0.919	-3.196
H14	2.391	-0.507	0.199
C15	-0.673	1.693	-2.480
H16	-0.935	0.368	2.676
H17	-1.129	-0.647	-1.333
H18	-0.330	2.968	-0.158
H19	-1.029	-3.066	0.110
C20	0.460	2.212	-0.335
Si21	0.034	-0.932	0.800
H22	0.715	0.901	2.334
C23	1.766	-1.396	0.289
C24	-0.778	0.072	-0.585
H25	-1.681	0.555	-0.192

Bonds of each atom but hydrogen, with their lengths:
Cl5: C15 1.788
C7: H12 1.090, C15 1.516, C20 1.509, C24 1.540
O8: C20 1.206
C10: H2 1.091, H6 1.091, H19 1.091, Si21 1.870
C11: H4 1.092, H16 1.092, Si21 1.865, H22 1.089
C15: H3 1.089, Cl5 1.788, C7 1.516, H13 1.085
C20: C7 1.509, O8 1.206, H18 1.108
Si21: C10 1.870, C11 1.865, C23 1.864, C24 1.894
C23: H1 1.091, H9 1.091, H14 1.090, Si21 1.864
C24: C7 1.540, H17 1.095, Si21 1.894, H25 1.097

Double bond: O8=C20

SMILES: C[Si](C)(C)C[C@H](C=O)CCl

Atoms in the order of the SMILES: C10, Si21, C23, C11, C24, C7, C20, O8, C15, Cl5